Bond strengths, computed (gas phase, 298.15 K, ±2 kJ/mol)

CC(=O)ON1CC(C=O)CC1=O

bond: radicals formed, bond dissociation enthalpy (kJ/mol)
- N-O: CC([O])=O + O=CC1C[N]C(=O)C1, 251.9
- C-O: C[C]=O + [O]N1CC(C=O)CC1=O, 298.1
- C-C: CC(=O)ON1C[CH]CC1=O + [CH]=O, 339.0
- C-H: CC(=O)ON1C[C](C=O)CC1=O + [H], 369.7
- C-H: CC(=O)ON1CC([C]=O)CC1=O + [H], 384.0
- C-H: CC(=O)ON1[CH]C(C=O)CC1=O + [H], 397.6
- C-H: CC(=O)ON1CC(C=O)[CH]C1=O + [H], 401.9
- C-C: [CH3] + O=[C]ON1CC(C=O)CC1=O, 404.4
- C-H: [CH2]C(=O)ON1CC(C=O)CC1=O + [H], 419.9

CC(=O)ON1CC(CN)CC1=O

- N-O: CC([O])=O + NCC1C[N]C(=O)C1, 248.3
- C-O: C[C]=O + NCC1CC(=O)N([O])C1, 290.2
- C-C: CC(=O)ON1C[CH]CC1=O + [CH2]N, 339.9
- C-N: [CH2]C1CC(=O)N(OC(C)=O)C1 + [NH2], 360.1
- C-H: CC(=O)ON1CC([CH]N)CC1=O + [H], 390.2
- C-H: CC(=O)ON1[CH]C(CN)CC1=O + [H], 396.0
- C-H: CC(=O)ON1CC(CN)[CH]C1=O + [H], 399.8
- C-C: [CH3] + NCC1CC(=O)N(O[C]=O)C1, 400.3
- C-H: CC(=O)ON1C[C](CN)CC1=O + [H], 405.4
- C-H: [CH2]C(=O)ON1CC(CN)CC1=O + [H], 415.7
- N-H: CC(=O)ON1CC(C[NH])CC1=O + [H], 416.3